Bond dissociation enthalpies, computed (gas phase, 298.15 K, machine-learned potential, ±0.6 kcal/mol):

CC(=O)Oc1cnccc1C(=O)O:

{"bond": "C-H", "radicals_formed": "CC(=O)Oc1cnc[c]c1C(=O)O + [H]", "bond_dissociation_enthalpy_kcal_per_mol": 114.0}
{"bond": "O-H", "radicals_formed": "CC(=O)Oc1cnccc1C([O])=O + [H]", "bond_dissociation_enthalpy_kcal_per_mol": 110.4}
{"bond": "C-O", "radicals_formed": "CC(=O)Oc1cnccc1[C]=O + [OH]", "bond_dissociation_enthalpy_kcal_per_mol": 109.5}
{"bond": "C-H", "radicals_formed": "CC(=O)Oc1cn[c]cc1C(=O)O + [H]", "bond_dissociation_enthalpy_kcal_per_mol": 108.7}
{"bond": "C-H", "radicals_formed": "CC(=O)Oc1[c]nccc1C(=O)O + [H]", "bond_dissociation_enthalpy_kcal_per_mol": 108.7}
{"bond": "C-C", "radicals_formed": "CC(=O)Oc1[c]ccnc1 + O=[C]O", "bond_dissociation_enthalpy_kcal_per_mol": 104.5}
{"bond": "C-O", "radicals_formed": "CC([O])=O + O=C(O)c1[c]cncc1", "bond_dissociation_enthalpy_kcal_per_mol": 99.7}
{"bond": "C-H", "radicals_formed": "[CH2]C(=O)Oc1cnccc1C(=O)O + [H]", "bond_dissociation_enthalpy_kcal_per_mol": 99.2}
{"bond": "C-C", "radicals_formed": "[CH3] + O=[C]Oc1cnccc1C(=O)O", "bond_dissociation_enthalpy_kcal_per_mol": 96.7}
{"bond": "C-O", "radicals_formed": "C[C]=O + [O]c1cnccc1C(=O)O", "bond_dissociation_enthalpy_kcal_per_mol": 75.0}

CC(=O)Oc1cnccc1C(C)C:

{"bond": "C-H", "radicals_formed": "CC(=O)Oc1cnc[c]c1C(C)C + [H]", "bond_dissociation_enthalpy_kcal_per_mol": 112.4}
{"bond": "C-H", "radicals_formed": "CC(=O)Oc1cn[c]cc1C(C)C + [H]", "bond_dissociation_enthalpy_kcal_per_mol": 108.2}
{"bond": "C-H", "radicals_formed": "CC(=O)Oc1[c]nccc1C(C)C + [H]", "bond_dissociation_enthalpy_kcal_per_mol": 107.8}
{"bond": "C-C", "radicals_formed": "CC(=O)Oc1[c]ccnc1 + C[CH]C", "bond_dissociation_enthalpy_kcal_per_mol": 102.7}
{"bond": "C-H", "radicals_formed": "[CH2]C(C)c1ccncc1OC(C)=O + [H]", "bond_dissociation_enthalpy_kcal_per_mol": 102.1}
{"bond": "C-O", "radicals_formed": "CC([O])=O + CC(C)c1[c]cncc1", "bond_dissociation_enthalpy_kcal_per_mol": 100.2}
{"bond": "C-H", "radicals_formed": "[CH2]C(=O)Oc1cnccc1C(C)C + [H]", "bond_dissociation_enthalpy_kcal_per_mol": 98.5}
{"bond": "C-C", "radicals_formed": "[CH3] + CC(C)c1ccncc1O[C]=O", "bond_dissociation_enthalpy_kcal_per_mol": 95.1}
{"bond": "C-H", "radicals_formed": "C[C](C)c1ccncc1OC(C)=O + [H]", "bond_dissociation_enthalpy_kcal_per_mol": 89.2}
{"bond": "C-C", "radicals_formed": "C[CH]c1ccncc1OC(C)=O + [CH3]", "bond_dissociation_enthalpy_kcal_per_mol": 77.8}
{"bond": "C-O", "radicals_formed": "C[C]=O + CC(C)c1ccncc1[O]", "bond_dissociation_enthalpy_kcal_per_mol": 75.5}

CC(=O)Oc1cnccc1C(F)(F)F:

{"bond": "C-F", "radicals_formed": "CC(=O)Oc1cnccc1[C](F)F + [F]", "bond_dissociation_enthalpy_kcal_per_mol": 118.3}
{"bond": "C-H", "radicals_formed": "CC(=O)Oc1cnc[c]c1C(F)(F)F + [H]", "bond_dissociation_enthalpy_kcal_per_mol": 114.6}
{"bond": "C-H", "radicals_formed": "CC(=O)Oc1cn[c]cc1C(F)(F)F + [H]", "bond_dissociation_enthalpy_kcal_per_mol": 108.8}
{"bond": "C-H", "radicals_formed": "CC(=O)Oc1[c]nccc1C(F)(F)F + [H]", "bond_dissociation_enthalpy_kcal_per_mol": 108.6}
{"bond": "C-C", "radicals_formed": "CC(=O)Oc1[c]ccnc1 + F[C](F)F", "bond_dissociation_enthalpy_kcal_per_mol": 108.1}
{"bond": "C-O", "radicals_formed": "CC([O])=O + FC(F)(F)c1[c]cncc1", "bond_dissociation_enthalpy_kcal_per_mol": 99.7}
{"bond": "C-H", "radicals_formed": "[CH2]C(=O)Oc1cnccc1C(F)(F)F + [H]", "bond_dissociation_enthalpy_kcal_per_mol": 98.8}
{"bond": "C-C", "radicals_formed": "[CH3] + O=[C]Oc1cnccc1C(F)(F)F", "bond_dissociation_enthalpy_kcal_per_mol": 95.8}
{"bond": "C-O", "radicals_formed": "C[C]=O + [O]c1cnccc1C(F)(F)F", "bond_dissociation_enthalpy_kcal_per_mol": 78.0}

CC(=O)Oc1cnccc1C1CC1:

{"bond": "C-C", "radicals_formed": "CC(=O)Oc1[c]ccnc1 + [CH]1CC1", "bond_dissociation_enthalpy_kcal_per_mol": 114.0}
{"bond": "C-H", "radicals_formed": "CC(=O)Oc1cnc[c]c1C1CC1 + [H]", "bond_dissociation_enthalpy_kcal_per_mol": 113.4}
{"bond": "C-H", "radicals_formed": "CC(=O)Oc1cnccc1C1[CH]C1 + [H]", "bond_dissociation_enthalpy_kcal_per_mol": 108.5}
{"bond": "C-H", "radicals_formed": "CC(=O)Oc1[c]nccc1C1CC1 + [H]", "bond_dissociation_enthalpy_kcal_per_mol": 108.0}
{"bond": "C-H", "radicals_formed": "CC(=O)Oc1cn[c]cc1C1CC1 + [H]", "bond_dissociation_enthalpy_kcal_per_mol": 108.0}
{"bond": "C-O", "radicals_formed": "CC([O])=O + [c]1cnccc1C1CC1", "bond_dissociation_enthalpy_kcal_per_mol": 99.0}
{"bond": "C-H", "radicals_formed": "[CH2]C(=O)Oc1cnccc1C1CC1 + [H]", "bond_dissociation_enthalpy_kcal_per_mol": 98.6}
{"bond": "C-H", "radicals_formed": "CC(=O)Oc1cnccc1[C]1CC1 + [H]", "bond_dissociation_enthalpy_kcal_per_mol": 97.9}
{"bond": "C-C", "radicals_formed": "[CH3] + O=[C]Oc1cnccc1C1CC1", "bond_dissociation_enthalpy_kcal_per_mol": 94.5}
{"bond": "C-O", "radicals_formed": "C[C]=O + [O]c1cnccc1C1CC1", "bond_dissociation_enthalpy_kcal_per_mol": 74.4}

CC(=O)Oc1cnccc1CO:

{"bond": "C-H", "radicals_formed": "CC(=O)Oc1cnc[c]c1CO + [H]", "bond_dissociation_enthalpy_kcal_per_mol": 113.6}
{"bond": "C-H", "radicals_formed": "CC(=O)Oc1cn[c]cc1CO + [H]", "bond_dissociation_enthalpy_kcal_per_mol": 108.4}
{"bond": "C-H", "radicals_formed": "CC(=O)Oc1[c]nccc1CO + [H]", "bond_dissociation_enthalpy_kcal_per_mol": 107.8}
{"bond": "O-H", "radicals_formed": "CC(=O)Oc1cnccc1C[O] + [H]", "bond_dissociation_enthalpy_kcal_per_mol": 106.8}
{"bond": "C-C", "radicals_formed": "CC(=O)Oc1[c]ccnc1 + [CH2]O", "bond_dissociation_enthalpy_kcal_per_mol": 102.2}
{"bond": "C-O", "radicals_formed": "CC([O])=O + OCc1[c]cncc1", "bond_dissociation_enthalpy_kcal_per_mol": 102.0}
{"bond": "C-H", "radicals_formed": "[CH2]C(=O)Oc1cnccc1CO + [H]", "bond_dissociation_enthalpy_kcal_per_mol": 98.6}
{"bond": "C-C", "radicals_formed": "[CH3] + O=[C]Oc1cnccc1CO", "bond_dissociation_enthalpy_kcal_per_mol": 96.4}
{"bond": "C-H", "radicals_formed": "CC(=O)Oc1cnccc1[CH]O + [H]", "bond_dissociation_enthalpy_kcal_per_mol": 85.7}
{"bond": "C-O", "radicals_formed": "[CH2]c1ccncc1OC(C)=O + [OH]", "bond_dissociation_enthalpy_kcal_per_mol": 84.4}
{"bond": "C-O", "radicals_formed": "C[C]=O + [O]c1cnccc1CO", "bond_dissociation_enthalpy_kcal_per_mol": 76.4}

CC(=O)Oc1cnccc1Cc1ccccc1:

{"bond": "C-H", "radicals_formed": "CC(=O)Oc1cnccc1Cc1[c]cccc1 + [H]", "bond_dissociation_enthalpy_kcal_per_mol": 113.1}
{"bond": "C-H", "radicals_formed": "CC(=O)Oc1cnc[c]c1Cc1ccccc1 + [H]", "bond_dissociation_enthalpy_kcal_per_mol": 113.0}
{"bond": "C-H", "radicals_formed": "CC(=O)Oc1cnccc1Cc1cc[c]cc1 + [H]", "bond_dissociation_enthalpy_kcal_per_mol": 113.0}
{"bond": "C-H", "radicals_formed": "CC(=O)Oc1cnccc1Cc1c[c]ccc1 + [H]", "bond_dissociation_enthalpy_kcal_per_mol": 112.7}
{"bond": "C-H", "radicals_formed": "CC(=O)Oc1[c]nccc1Cc1ccccc1 + [H]", "bond_dissociation_enthalpy_kcal_per_mol": 108.3}
{"bond": "C-H", "radicals_formed": "CC(=O)Oc1cn[c]cc1Cc1ccccc1 + [H]", "bond_dissociation_enthalpy_kcal_per_mol": 107.9}
{"bond": "C-O", "radicals_formed": "CC([O])=O + [c]1cnccc1Cc1ccccc1", "bond_dissociation_enthalpy_kcal_per_mol": 101.7}
{"bond": "C-H", "radicals_formed": "[CH2]C(=O)Oc1cnccc1Cc1ccccc1 + [H]", "bond_dissociation_enthalpy_kcal_per_mol": 99.1}
{"bond": "C-C", "radicals_formed": "[CH3] + O=[C]Oc1cnccc1Cc1ccccc1", "bond_dissociation_enthalpy_kcal_per_mol": 95.1}
{"bond": "C-C", "radicals_formed": "CC(=O)Oc1[c]ccnc1 + [CH2]c1ccccc1", "bond_dissociation_enthalpy_kcal_per_mol": 93.8}
{"bond": "C-C", "radicals_formed": "[CH2]c1ccncc1OC(C)=O + [c]1ccccc1", "bond_dissociation_enthalpy_kcal_per_mol": 93.7}
{"bond": "C-H", "radicals_formed": "CC(=O)Oc1cnccc1[CH]c1ccccc1 + [H]", "bond_dissociation_enthalpy_kcal_per_mol": 86.3}
{"bond": "C-O", "radicals_formed": "C[C]=O + [O]c1cnccc1Cc1ccccc1", "bond_dissociation_enthalpy_kcal_per_mol": 76.4}

CC(=O)Oc1cnccc1Cl:

{"bond": "C-H", "radicals_formed": "CC(=O)Oc1cnc[c]c1Cl + [H]", "bond_dissociation_enthalpy_kcal_per_mol": 114.7}
{"bond": "C-H", "radicals_formed": "CC(=O)Oc1cn[c]cc1Cl + [H]", "bond_dissociation_enthalpy_kcal_per_mol": 108.4}
{"bond": "C-H", "radicals_formed": "CC(=O)Oc1[c]nccc1Cl + [H]", "bond_dissociation_enthalpy_kcal_per_mol": 108.3}
{"bond": "C-O", "radicals_formed": "CC([O])=O + Clc1[c]cncc1", "bond_dissociation_enthalpy_kcal_per_mol": 100.3}
{"bond": "C-H", "radicals_formed": "[CH2]C(=O)Oc1cnccc1Cl + [H]", "bond_dissociation_enthalpy_kcal_per_mol": 98.7}
{"bond": "C-Cl", "radicals_formed": "CC(=O)Oc1[c]ccnc1 + [Cl]", "bond_dissociation_enthalpy_kcal_per_mol": 96.1}
{"bond": "C-C", "radicals_formed": "[CH3] + O=[C]Oc1cnccc1Cl", "bond_dissociation_enthalpy_kcal_per_mol": 95.5}
{"bond": "C-O", "radicals_formed": "C[C]=O + [O]c1cnccc1Cl", "bond_dissociation_enthalpy_kcal_per_mol": 76.4}

CC(=O)Oc1cnccc1F:

{"bond": "C-F", "radicals_formed": "CC(=O)Oc1[c]ccnc1 + [F]", "bond_dissociation_enthalpy_kcal_per_mol": 124.9}
{"bond": "C-H", "radicals_formed": "CC(=O)Oc1cnc[c]c1F + [H]", "bond_dissociation_enthalpy_kcal_per_mol": 115.5}
{"bond": "C-H", "radicals_formed": "CC(=O)Oc1[c]nccc1F + [H]", "bond_dissociation_enthalpy_kcal_per_mol": 108.4}
{"bond": "C-H", "radicals_formed": "CC(=O)Oc1cn[c]cc1F + [H]", "bond_dissociation_enthalpy_kcal_per_mol": 108.4}
{"bond": "C-O", "radicals_formed": "CC([O])=O + Fc1[c]cncc1", "bond_dissociation_enthalpy_kcal_per_mol": 99.7}
{"bond": "C-H", "radicals_formed": "[CH2]C(=O)Oc1cnccc1F + [H]", "bond_dissociation_enthalpy_kcal_per_mol": 98.7}
{"bond": "C-C", "radicals_formed": "[CH3] + O=[C]Oc1cnccc1F", "bond_dissociation_enthalpy_kcal_per_mol": 95.7}
{"bond": "C-O", "radicals_formed": "C[C]=O + [O]c1cnccc1F", "bond_dissociation_enthalpy_kcal_per_mol": 76.8}